Isomers of C9H16O2Si (computed, isolated molecules, 298.15 K, ±0.2 kcal/mol)

isomer: relative enthalpy (kcal/mol)
CC(=O)[C@@H](C=O)/C=C/[Si](C)(C)C: 0.0
CC(=O)[C@@H](C=O)/C=C\[Si](C)(C)C: 1.2